## Geometry and vibrations, computed (isolated molecules, Å, at the energy minimum)

### CN[C@H]1CC[C@@H]2[C@H](COc3ccccc3)[C@H]3CNCC[C@H]3[C@H]2C1, C20H30N2O

53
C20H30N2O
H 3.4894 1.3348 -2.5515
C 3.0661 2.2595 -2.1922
C -3.3236 -2.5326 -1.6464
H -1.6028 -1.6378 2.1640
H 2.4324 -1.3898 1.1529
H 3.7780 5.5825 -2.1074
H 1.7445 -0.1186 -2.7324
H -2.4465 -0.0525 -0.8881
H 1.7905 0.2479 1.0615
N -2.5729 -2.2123 -2.8676
N -0.7214 -0.3526 4.3127
C 3.2356 4.6622 -1.9484
H 1.5882 5.6044 -0.9369
C -1.1332 -2.2528 -2.6627
H 1.1452 -2.1104 -1.5364
H -0.7941 -3.1784 -2.1703
H -4.2683 -1.9862 -1.6738
C 2.0059 4.6722 -1.2907
C 0.6771 -1.1799 -1.1977
C -1.3629 -0.5925 1.9486
H 1.7720 -0.5472 3.4087
H 4.7034 3.4340 -2.9109
H -1.9085 0.4645 5.8185
H -0.6398 -2.2121 -3.6343
C 0.4323 -1.2441 0.3197
C 1.5258 -0.7916 1.2729
C 1.6227 -0.0833 -1.6442
C 1.0142 -0.9098 2.7089
H -1.8528 -2.9335 -0.1169
C -0.8438 -0.4340 0.5301
O 1.0895 1.1787 -1.2684
H -1.5163 1.6239 4.5329
H -0.7758 -0.1626 -2.4568
C 1.3115 3.4931 -1.0814
H -3.2248 -2.0003 0.4326
C 3.7531 3.4568 -2.3959
C -1.7562 0.5735 4.7468
C -2.5334 -2.1275 -0.4008
H 0.1988 -2.2883 0.5645
H -0.0880 0.9278 2.7474
C -0.2857 -0.1425 2.9366
H -2.8455 -2.8325 -3.6155
H 0.8309 -1.9609 2.9504
H -2.2768 -0.0109 2.0913
H 0.3573 3.4835 -0.5737
H 2.6074 -0.2149 -1.1846
H -3.5651 -3.5999 -1.5809
C 1.8419 2.2811 -1.5294
H -0.5809 0.6174 0.3780
H -2.6990 0.3386 4.2567
C -1.7397 -0.8478 -0.6418
C -0.7377 -1.0458 -1.8177
H 0.0816 -0.2505 4.9201

Vibrational wavenumbers, cm⁻¹: 19, 33, 39, 48, 72, 94, 109, 116, 148, 169, 178, 202, 228, 237, 245, 266, 278, 311, 331, 373, 376, 420, 422, 429, 431, 472, 482, 510, 516, 537, 569, 583, 621, 627, 698, 703, 737, 764, 770, 788, 800, 806, 832, 850, 860, 878, 891, 898, 911, 930, 957, 976, 980, 987, 994, 996, 1010, 1014, 1041, 1046, 1050, 1058, 1070, 1078, 1083, 1098, 1103, 1123, 1133, 1136, 1152, 1155, 1164, 1168, 1171, 1178, 1191, 1194, 1214, 1223, 1238, 1246, 1256, 1267, 1276, 1280, 1285, 1295, 1303, 1319, 1325, 1327, 1334, 1338, 1343, 1345, 1358, 1362, 1378, 1384, 1392, 1404, 1406, 1408, 1413, 1421, 1423, 1460, 1477, 1487, 1491, 1493, 1496, 1498, 1503, 1507, 1515, 1516, 1527, 1530, 1536, 1636, 1652, 2901, 2925, 2964, 2983, 2984, 2995, 3016, 3020, 3022, 3025, 3032, 3036, 3042, 3047, 3049, 3059, 3061, 3072, 3074, 3076, 3085, 3090, 3126, 3182, 3189, 3201, 3210, 3221, 3516, 3556
Zero-point energy: 1253 kJ/mol
Entropy at 298.15 K (vibrations below 60 cm^-1 counted as 60): 618.7 J/(mol K)
Rotational constants (GHz): 0.290, 0.180, 0.129

### C=CCCOCOCc1ccc(OC)cc1, C13H18O3

34
C13H18O3
H -3.3884 1.4673 1.3970
C -0.7594 -0.6525 -1.8330
C 0.5389 1.7983 0.9243
C -2.9033 2.2689 1.9570
H -2.8618 1.9989 3.0135
C 0.0092 -0.7360 1.9048
H 2.4749 1.0375 0.4400
C 1.5094 0.8153 0.8760
H -1.4259 1.9777 -1.3589
C 2.3194 -1.5324 1.2722
H 3.1806 -1.2488 1.8770
C 0.6690 -1.1523 -1.9155
H 2.6746 -2.7381 -1.7392
H 2.0580 -3.5964 -0.2845
H -0.9593 -0.3355 -0.8091
H -1.9429 0.0011 2.3962
H -1.4775 2.5018 -3.1321
H -0.2141 -1.7305 2.2690
H 0.7240 2.7911 0.5396
H -3.4694 3.1865 1.8399
O -1.6123 2.5388 1.4461
H -0.8986 0.2606 -3.8395
O 2.8308 -1.7089 -0.0455
H 1.3571 -0.3633 -1.6075
O 0.7898 -2.2738 -1.0494
C -1.3185 1.7183 -2.4050
C 2.1125 -2.6390 -0.8073
H 1.9312 -2.4821 1.6525
C 1.2546 -0.4725 1.3577
H 0.9237 -1.4543 -2.9383
C -0.9811 0.2464 1.9736
C -1.0022 0.4796 -2.7813
H -1.4270 -1.4869 -2.0606
C -0.7160 1.5149 1.4701

Vibrational wavenumbers, cm⁻¹: 37, 39, 52, 70, 78, 97, 110, 146, 176, 187, 227, 240, 272, 305, 344, 368, 382, 420, 426, 455, 477, 520, 570, 632, 646, 655, 719, 764, 806, 821, 838, 856, 936, 946, 946, 958, 981, 986, 1008, 1017, 1032, 1033, 1079, 1083, 1115, 1129, 1158, 1183, 1185, 1193, 1198, 1213, 1241, 1254, 1279, 1293, 1306, 1320, 1329, 1336, 1342, 1356, 1400, 1423, 1442, 1455, 1462, 1480, 1494, 1495, 1506, 1514, 1518, 1526, 1555, 1631, 1665, 1694, 2995, 3019, 3021, 3022, 3038, 3075, 3080, 3087, 3089, 3103, 3135, 3143, 3158, 3176, 3179, 3204, 3219, 3232
Zero-point energy: 762 kJ/mol
Entropy at 298.15 K (vibrations below 60 cm^-1 counted as 60): 539.9 J/(mol K)
Rotational constants (GHz): 0.705, 0.409, 0.304

### C=C(/C=C/CN)c1ccc(N)cc1, C11H14N2

27
C11H14N2
H 3.4995 0.1285 -0.3209
C -0.4339 -1.5664 1.3561
N -1.1220 3.6853 -2.3735
H -2.0683 3.4781 -2.6469
H -0.3702 -3.4031 2.4241
H -1.5146 -2.2235 3.0595
H -1.8998 -3.6499 0.5448
C 1.5934 -0.5573 0.2940
H 2.0404 2.0949 0.5083
H 3.4842 -1.3948 0.7324
C 0.5698 2.9121 -0.8135
C -0.4907 2.6488 -1.6805
H 1.4667 -2.4323 1.3699
H -1.6844 1.0981 -2.5654
C -0.2126 0.2891 -1.2351
H 0.8757 3.9357 -0.6379
C 1.2287 1.8725 -0.1713
H -2.7449 -3.8619 1.9177
N -2.2389 -3.1772 1.3723
C -0.8706 1.3209 -1.8870
C 2.9354 -0.6083 0.2325
C -1.1087 -2.6460 2.1378
C 0.8533 0.5429 -0.3683
H -0.5250 -0.7312 -1.4101
H -1.0623 -0.7425 1.0393
C 0.8658 -1.5915 1.0355
H -1.0661 4.5790 -1.9140

Vibrational wavenumbers, cm⁻¹: 42, 59, 67, 101, 168, 176, 199, 253, 278, 286, 316, 362, 383, 418, 432, 498, 521, 594, 616, 638, 662, 708, 711, 757, 831, 835, 841, 853, 873, 907, 926, 959, 977, 986, 1004, 1033, 1055, 1093, 1136, 1145, 1155, 1172, 1199, 1269, 1304, 1310, 1320, 1337, 1353, 1371, 1418, 1444, 1463, 1511, 1558, 1622, 1645, 1656, 1658, 1674, 1701, 2992, 3056, 3133, 3146, 3169, 3170, 3172, 3190, 3194, 3239, 3502, 3564, 3591, 3666
Zero-point energy: 602 kJ/mol
Entropy at 298.15 K (vibrations below 60 cm^-1 counted as 60): 471.8 J/(mol K)
Rotational constants (GHz): 1.260, 0.429, 0.343